## Effects of one substituent (calculated, isolated molecules, 298.15 K, ±0.5 kcal/mol)

### Bond dissociation enthalpy

substituent	molecule	product	bond dissociation enthalpy (kcal/mol)
4-nitrophenyl	CC(C)C(Br)Cc1ccc([N+](=O)[O-])cc1	CC(C)C(Br)[CH]c1ccc([N+](=O)[O-])cc1 + [H]	86.3
carboxy	CC(C)C(Br)CC(=O)O	CC(C)C(Br)[CH]C(=O)O + [H]	93.3
tert-butyl	CC(C)C(Br)CC(C)(C)C	CC(C)C(Br)[CH]C(C)(C)C + [H]	95.1
methoxymethyl	COCCC(Br)C(C)C	COC[CH]C(Br)C(C)C + [H]	97.6
H	CC(C)C(C)Br	[CH2]C(Br)C(C)C + [H]	99.8
trifluoromethyl	CC(C)C(Br)CC(F)(F)F	CC(C)C(Br)[CH]C(F)(F)F + [H]	100.0

substituent	molecule	product	bond dissociation enthalpy (kcal/mol)
dimethylamino	CN(C)c1nccc(-c2cccs2)n1	CN(C)c1n[c]cc(-c2cccs2)n1 + [H]	106.0
4-fluorophenyl	Fc1ccc(-c2nccc(-c3cccs3)n2)cc1	Fc1ccc(-c2n[c]cc(-c3cccs3)n2)cc1 + [H]	106.6
acetyl	CC(=O)c1nccc(-c2cccs2)n1	CC(=O)c1n[c]cc(-c2cccs2)n1 + [H]	107.0
H	c1csc(-c2ccncn2)c1	[c]1cc(-c2cccs2)ncn1 + [H]	107.1
ethynyl	C#Cc1nccc(-c2cccs2)n1	C#Cc1n[c]cc(-c2cccs2)n1 + [H]	107.2
mercapto	Sc1nccc(-c2cccs2)n1	Sc1n[c]cc(-c2cccs2)n1 + [H]	107.3
methylsulfinyl	CS(=O)c1nccc(-c2cccs2)n1	CS(=O)c1n[c]cc(-c2cccs2)n1 + [H]	107.8

### Proton affinity

substituent	molecule	product	proton affinity (kcal/mol)
chloro	CSC(N)C(=O)NCCl	CSC([NH3+])C(=O)NCCl	215.8
bromo	CSC(N)C(=O)NCBr	CSC([NH3+])C(=O)NCBr	217.1
hydroxy	CSC(N)C(=O)NCO	CSC([NH3+])C(=O)NCO	218.9
mercapto	CSC(N)C(=O)NCS	CSC([NH3+])C(=O)NCS	219.4
vinyl	C=CCNC(=O)C(N)SC	C=CCNC(=O)C([NH3+])SC	221.3
formyl	CSC(N)C(=O)NCC=O	CSC([NH3+])C(=O)NCC=O	221.7
methoxycarbonyl	COC(=O)CNC(=O)C(N)SC	COC(=O)CNC(=O)C([NH3+])SC	222.7
acetoxy	CSC(N)C(=O)NCOC(C)=O	CSC([NH3+])C(=O)NCOC(C)=O	223.0
isopropyl	CSC(N)C(=O)NCC(C)C	CSC([NH3+])C(=O)NCC(C)C	223.0
carbamoyl	CSC(N)C(=O)NCC(N)=O	CSC([NH3+])C(=O)NCC(N)=O	224.5
aminomethyl	CSC(N)C(=O)NCCN	CSC([NH3+])C(=O)NCCN	227.9
acetamido	CSC(N)C(=O)NCNC(C)=O	CSC([NH3+])C(=O)NCNC(C)=O	229.5